Calculated conformers (isolated molecules, atoms numbered as in the SMILES, hydrogens last, from a machine-learned potential, ±0.4 kJ/mol)

CC(C)(C)c1ccc2c(Sc3ccccn3)ccnc2c1

conformer	shape	energy above the lowest (kJ/mol)
1	C1-C2-C5-C6 -61°; C8-C9-S10-C11 69°; C9-S10-C11-C12 13°	0.00
2	C1-C2-C5-C6 -179°; C8-C9-S10-C11 68°; C9-S10-C11-C12 -168°	2.27
3	C1-C2-C5-C6 -179°; C8-C9-S10-C11 70°; C9-S10-C11-C12 -171°	2.33
4	C1-C2-C5-C6 119°; C8-C9-S10-C11 -68°; C9-S10-C11-C12 167°	5.88

C=C/C=C/CO[C@@H](C=C)C(F)F

conformer	shape	energy above the lowest (kJ/mol)
1	C1-C2-C3-C4 -179°; C3-C4-C5-O6 126°; C4-C5-O6-C7 -176°; C5-O6-C7-C8 86°; O6-C7-C8-C9 9°	0.00
2	C1-C2-C3-C4 180°; C3-C4-C5-O6 10°; C4-C5-O6-C7 79°; C5-O6-C7-C8 73°; O6-C7-C8-C9 -123°	2.18
3	C1-C2-C3-C4 -179°; C3-C4-C5-O6 4°; C4-C5-O6-C7 -174°; C5-O6-C7-C8 79°; O6-C7-C8-C9 -121°	3.12
4	C1-C2-C3-C4 -180°; C3-C4-C5-O6 121°; C4-C5-O6-C7 -71°; C5-O6-C7-C8 141°; O6-C7-C8-C9 -7°	5.84
5	C1-C2-C3-C4 180°; C3-C4-C5-O6 0°; C4-C5-O6-C7 -178°; C5-O6-C7-C8 74°; O6-C7-C8-C9 -126°	6.48